Bond dissociation enthalpy by substituent, calculated (gas phase, 298.15 K, ±2 kJ/mol):

substituent    molecule                     product                                 bond dissociation enthalpy (kJ/mol)
isopropyl      CC(C)C(C)CCCc1ccccc1         [CH2]C(C)C(C)C + [CH2]Cc1ccccc1         372.8
hydroxymethyl  CC(CO)CCCc1ccccc1            [CH2]C(C)CO + [CH2]Cc1ccccc1            373.8
formyl         CC(C=O)CCCc1ccccc1           [CH2]C(C)C=O + [CH2]Cc1ccccc1           376.3
carboxy        CC(CCCc1ccccc1)C(=O)O        [CH2]C(C)C(=O)O + [CH2]Cc1ccccc1        379.2
carbamoyl      CC(CCCc1ccccc1)C(N)=O        [CH2]C(C)C(N)=O + [CH2]Cc1ccccc1        380.4
ethynyl        C#CC(C)CCCc1ccccc1           C#CC([CH2])C + [CH2]Cc1ccccc1           382.2
nitro          CC(CCCc1ccccc1)[N+](=O)[O-]  [CH2]C(C)[N+](=O)[O-] + [CH2]Cc1ccccc1  385.9
phosphonooxy   CC(CCCc1ccccc1)OP(=O)(O)O    [CH2]C(C)OP(=O)(O)O + [CH2]Cc1ccccc1    390.7